Calculated conformers of C[S@](=O)C#CCC1CC1 (gas phase, atoms numbered as in the SMILES, hydrogens last, ±0.004 eV):

| conformer | shape | energy above the lowest (eV) |
| --- | --- | --- |
| 1 | C5-C6-C7-C8 35° | 0.000 |
| 2 | C5-C6-C7-C8 38° | 0.005 |
| 3 | C5-C6-C7-C8 35° | 0.014 |
| 4 | C5-C6-C7-C8 36° | 0.014 |
| 5 | C5-C6-C7-C8 155° | 0.016 |